Deprotonation enthalpies, computed (gas phase, 298.15 K, ±0.5 kcal/mol)

COCCC(=O)CO:

| ion formed | atom | deprotonation enthalpy (kcal/mol) |
| --- | --- | --- |
| COC[CH-]C(=O)CO | C | 351.6 |
| COCCC(=O)[CH-]O | C | 359.2 |
| COCCC(=O)C[O-] | O | 367.7 |

COC(=O)C(N)C(=O)NCSC:

| ion formed | atom | deprotonation enthalpy (kcal/mol) |
| --- | --- | --- |
| COC(=O)[C-](N)C(=O)NCSC | C | 342.6 |
| COC(=O)C(N)C(=O)[N-]CSC | N | 346.4 |
| COC(=O)C([NH-])C(=O)NCSC | N | 369.3 |